Computed tautomeric equilibria (gas phase, 298.15 K, from a machine-learned potential, ±0.03 eV):

| tautomer A | tautomer B | ΔH (A to B) (eV) | ΔG (A to B) (eV) | B at equilibrium (%) |
| --- | --- | --- | --- | --- |
| C#Cc1ccc2c(OC(=C)O)c[nH]c2c1 | C#Cc1ccc2c(OC(C)=O)c[nH]c2c1 | -1.106 | -1.119 | >99 |
| C#Cc1ccc2c(c1)N=CC2=[N+]([O-])O | C#Cc1ccc2c([N+](=O)[O-])c[nH]c2c1 | -0.710 | -0.702 | >99 |
| C#Cc1ccc2c(c1)N=CC2[N+](=O)[O-] | C#Cc1ccc2c([N+](=O)[O-])c[nH]c2c1 | -0.683 | -0.668 | >99 |